Enthalpies of homolysis, calculated (gas phase, 298.15 K, from a machine-learned potential, ±0.6 kcal/mol)

**C#CC(CC)NC(=O)c1ccccc1**

| bond | radicals formed | enthalpy of homolysis (kcal/mol) |
| --- | --- | --- |
| C-H | [C]#CC(CC)NC(=O)c1ccccc1 + [H] | 133.2 |
| C-C | [C]#C + CC[CH]NC(=O)c1ccccc1 | 116.9 |
| C-H | C#CC(CC)NC(=O)c1cc[c]cc1 + [H] | 112.9 |
| C-H | C#CC(CC)NC(=O)c1c[c]ccc1 + [H] | 112.8 |
| C-H | C#CC(CC)NC(=O)c1[c]cccc1 + [H] | 110.8 |
| N-H | C#CC(CC)[N]C(=O)c1ccccc1 + [H] | 107.6 |
| C-H | C#CC(C[CH2])NC(=O)c1ccccc1 + [H] | 101.9 |
| C-C | C#CC(CC)N[C]=O + [c]1ccccc1 | 101.4 |
| C-H | C#CC([CH]C)NC(=O)c1ccccc1 + [H] | 100.6 |
| C-N | C#CC([NH])CC + O=[C]c1ccccc1 | 97.2 |
| C-C | C#CC([CH2])NC(=O)c1ccccc1 + [CH3] | 92.1 |
| C-H | C#C[C](CC)NC(=O)c1ccccc1 + [H] | 84.2 |
| C-N | C#C[CH]CC + [NH]C(=O)c1ccccc1 | 82.8 |
| C-C | C#C[CH]NC(=O)c1ccccc1 + [CH2]C | 72.5 |

**C#CC(CN)NC(=O)c1ccccc1**

| bond | radicals formed | enthalpy of homolysis (kcal/mol) |
| --- | --- | --- |
| C-H | [C]#CC(CN)NC(=O)c1ccccc1 + [H] | 132.5 |
| C-C | [C]#C + NC[CH]NC(=O)c1ccccc1 | 115.3 |
| C-H | C#CC(CN)NC(=O)c1cc[c]cc1 + [H] | 112.8 |
| C-H | C#CC(CN)NC(=O)c1c[c]ccc1 + [H] | 112.7 |
| C-H | C#CC(CN)NC(=O)c1[c]cccc1 + [H] | 111.3 |
| N-H | C#CC(CN)[N]C(=O)c1ccccc1 + [H] | 107.3 |
| N-H | C#CC(C[NH])NC(=O)c1ccccc1 + [H] | 102.1 |
| C-C | C#CC(CN)N[C]=O + [c]1ccccc1 | 101.2 |
| C-N | C#CC([NH])CN + O=[C]c1ccccc1 | 97.1 |
| C-H | C#CC([CH]N)NC(=O)c1ccccc1 + [H] | 92.4 |
| C-N | C#CC([CH2])NC(=O)c1ccccc1 + [NH2] | 89.4 |
| C-H | C#C[C](CN)NC(=O)c1ccccc1 + [H] | 84.5 |
| C-N | C#C[CH]CN + [NH]C(=O)c1ccccc1 | 84.2 |
| C-C | C#C[CH]NC(=O)c1ccccc1 + [CH2]N | 67.3 |

**C#CC(Cl)NC(=O)c1ccccc1**

| bond | radicals formed | enthalpy of homolysis (kcal/mol) |
| --- | --- | --- |
| C-H | [C]#CC(Cl)NC(=O)c1ccccc1 + [H] | 134.0 |
| C-C | [C]#C + O=C(N[CH]Cl)c1ccccc1 | 115.3 |
| C-H | C#CC(Cl)NC(=O)c1c[c]ccc1 + [H] | 113.0 |
| C-H | C#CC(Cl)NC(=O)c1cc[c]cc1 + [H] | 113.0 |
| C-H | C#CC(Cl)NC(=O)c1[c]cccc1 + [H] | 111.0 |
| N-H | C#CC(Cl)[N]C(=O)c1ccccc1 + [H] | 109.0 |
| C-C | C#CC(Cl)N[C]=O + [c]1ccccc1 | 102.8 |
| C-N | C#CC([NH])Cl + O=[C]c1ccccc1 | 97.1 |
| C-H | C#C[C](Cl)NC(=O)c1ccccc1 + [H] | 88.3 |
| C-N | C#C[CH]Cl + [NH]C(=O)c1ccccc1 | 81.2 |
| C-Cl | C#C[CH]NC(=O)c1ccccc1 + [Cl] | 64.5 |

**C#CC(F)NC(=O)c1ccccc1**

| bond | radicals formed | enthalpy of homolysis (kcal/mol) |
| --- | --- | --- |
| C-H | [C]#CC(F)NC(=O)c1ccccc1 + [H] | 133.9 |
| C-C | [C]#C + O=C(N[CH]F)c1ccccc1 | 120.2 |
| C-H | C#CC(F)NC(=O)c1c[c]ccc1 + [H] | 113.0 |
| C-H | C#CC(F)NC(=O)c1cc[c]cc1 + [H] | 113.0 |
| C-H | C#CC(F)NC(=O)c1[c]cccc1 + [H] | 110.9 |
| N-H | C#CC(F)[N]C(=O)c1ccccc1 + [H] | 109.3 |
| C-C | C#CC(F)N[C]=O + [c]1ccccc1 | 102.3 |
| C-N | C#CC([NH])F + O=[C]c1ccccc1 | 97.3 |
| C-F | C#C[CH]NC(=O)c1ccccc1 + [F] | 96.3 |
| C-H | C#C[C](F)NC(=O)c1ccccc1 + [H] | 91.6 |
| C-N | C#C[CH]F + [NH]C(=O)c1ccccc1 | 87.0 |